Enthalpies of homolysis (calculated, isolated molecules, 298.15 K, ±0.03 eV):

FC(F)(F)c1ccc2c(C3CC3)c[nH]c2c1:

| bond | radicals formed | enthalpy of homolysis (eV) |
| --- | --- | --- |
| N-H | FC(F)(F)c1ccc2c(c1)[N]C=C2C1CC1 + [H] | 3.880 |
| C-H | FC(F)(F)c1ccc2c([C]3CC3)c[nH]c2c1 + [H] | 4.233 |
| C-H | FC(F)(F)c1ccc2c(C3[CH]C3)c[nH]c2c1 + [H] | 4.719 |
| C-C | F[C](F)F + [c]1ccc2c(C3CC3)c[nH]c2c1 | 4.854 |
| C-H | FC(F)(F)c1c[c]c2c(C3CC3)c[nH]c2c1 + [H] | 4.907 |
| C-H | FC(F)(F)c1[c]cc2c(C3CC3)c[nH]c2c1 + [H] | 4.958 |
| C-H | FC(F)(F)c1[c]c2[nH]cc(C3CC3)c2cc1 + [H] | 4.981 |
| C-H | FC(F)(F)c1ccc2c(C3CC3)[c][nH]c2c1 + [H] | 5.178 |
| C-F | [F] + F[C](F)c1ccc2c(C3CC3)c[nH]c2c1 | 5.194 |
| C-C | FC(F)(F)c1ccc2[c]c[nH]c2c1 + [CH]1CC1 | 5.194 |

Fc1c[nH]c2cc(-c3ccccc3)ccc12:

| bond | radicals formed | enthalpy of homolysis (eV) |
| --- | --- | --- |
| N-H | FC1=C[N]c2cc(-c3ccccc3)ccc21 + [H] | 3.785 |
| C-H | Fc1c[nH]c2cc(-c3[c]cccc3)ccc12 + [H] | 4.869 |
| C-H | Fc1c[nH]c2cc(-c3c[c]ccc3)ccc12 + [H] | 4.877 |
| C-H | Fc1c[nH]c2cc(-c3cc[c]cc3)ccc12 + [H] | 4.897 |
| C-H | Fc1c[nH]c2cc(-c3ccccc3)[c]cc12 + [H] | 4.903 |
| C-H | Fc1c[nH]c2[c]c(-c3ccccc3)ccc12 + [H] | 4.932 |
| C-H | Fc1c[nH]c2cc(-c3ccccc3)c[c]c12 + [H] | 4.940 |
| C-C | Fc1c[nH]c2c[c]ccc12 + [c]1ccccc1 | 5.129 |
| C-H | Fc1[c][nH]c2cc(-c3ccccc3)ccc12 + [H] | 5.238 |
| C-F | [F] + [c]1c[nH]c2cc(-c3ccccc3)ccc12 | 5.526 |

Fc1c[nH]c2cc(C(F)(F)F)ccc12:

| bond | radicals formed | enthalpy of homolysis (eV) |
| --- | --- | --- |
| N-H | FC1=C[N]c2cc(C(F)(F)F)ccc21 + [H] | 3.893 |
| C-C | Fc1c[nH]c2c[c]ccc12 + F[C](F)F | 4.835 |
| C-H | Fc1c[nH]c2cc(C(F)(F)F)c[c]c12 + [H] | 4.969 |
| C-H | Fc1c[nH]c2cc(C(F)(F)F)[c]cc12 + [H] | 4.974 |
| C-H | Fc1c[nH]c2[c]c(C(F)(F)F)ccc12 + [H] | 5.001 |
| C-F | F[C](F)c1ccc2c(F)c[nH]c2c1 + [F] | 5.169 |
| C-H | Fc1[c][nH]c2cc(C(F)(F)F)ccc12 + [H] | 5.264 |
| C-F | [F] + FC(F)(F)c1ccc2[c]c[nH]c2c1 | 5.521 |

Fc1c[nH]c2cc(C3CC3)ccc12:

| bond | radicals formed | enthalpy of homolysis (eV) |
| --- | --- | --- |
| N-H | FC1=C[N]c2cc(C3CC3)ccc21 + [H] | 3.760 |
| C-H | Fc1c[nH]c2cc([C]3CC3)ccc12 + [H] | 4.189 |
| C-H | Fc1c[nH]c2cc(C3[CH]C3)ccc12 + [H] | 4.685 |
| C-H | Fc1c[nH]c2cc(C3CC3)[c]cc12 + [H] | 4.883 |
| C-C | Fc1c[nH]c2c[c]ccc12 + [CH]1CC1 | 4.884 |
| C-H | Fc1c[nH]c2[c]c(C3CC3)ccc12 + [H] | 4.925 |
| C-H | Fc1c[nH]c2cc(C3CC3)c[c]c12 + [H] | 4.934 |
| C-H | Fc1[c][nH]c2cc(C3CC3)ccc12 + [H] | 5.232 |
| C-F | [F] + [c]1c[nH]c2cc(C3CC3)ccc12 | 5.530 |